Calculated bond dissociation enthalpies of ClC=CC1CC1c1ccc(Cl)cc1 (gas phase, 298.15 K, machine-learned potential, ±2 kJ/mol):

bond  radicals formed                  bond dissociation enthalpy (kJ/mol)
C-H   ClC=CC1CC1c1c[c]c(Cl)cc1 + [H]   480.9
C-H   ClC=CC1CC1c1[c]cc(Cl)cc1 + [H]   479.9
C-C   ClC=CC1[CH]C1 + Clc1cc[c]cc1     479.6
C-C   [CH]=CCl + Clc1ccc(C2[CH]C2)cc1  469.3
C-H   Cl[C]=CC1CC1c1ccc(Cl)cc1 + [H]   461.9
C-H   ClC=CC1[CH]C1c1ccc(Cl)cc1 + [H]  459.8
C-H   ClC=[C]C1CC1c1ccc(Cl)cc1 + [H]   448.5
C-H   ClC=CC1C[C]1c1ccc(Cl)cc1 + [H]   410.0
C-Cl  ClC=CC1CC1c1cc[c]cc1 + [Cl]      408.8
C-Cl  [Cl] + [CH]=CC1CC1c1ccc(Cl)cc1   404.6
C-H   ClC=C[C]1CC1c1ccc(Cl)cc1 + [H]   397.1